# Reaction energies (calculated, gas phase, 298.15 K, machine-learned potential, ±2 kJ/mol)

{"reaction": "C=CC(=O)CC + [H][H] (hydrogen) -> CCC(=O)CC", "type": "hydrogenation of the C=C bond", "reaction_enthalpy_kj_per_mol": -127, "gibbs_energy_of_reaction_kj_per_mol": -92, "log10_k": 16.0}
{"reaction": "C=CC(OC#N)C(N)=O + O (water) -> N#COC(CCO)C(N)=O", "type": "addition of water to the C=C bond", "reaction_enthalpy_kj_per_mol": -42, "gibbs_energy_of_reaction_kj_per_mol": 8, "log10_k": -1.3}
{"reaction": "Cc1cc(C)on1 + ClCl (chlorine) -> Cc1cc(CCl)on1 + Cl (hydrogen chloride)", "type": "chlorination of a saturated carbon", "reaction_enthalpy_kj_per_mol": -100, "gibbs_energy_of_reaction_kj_per_mol": -99, "log10_k": 17.3}